**Calculated heats of reaction (gas phase, 298.15 K, ±0.02 eV)**

| reaction | heat of reaction (eV) | Gibbs energy of reaction (eV) |
| --- | --- | --- |
| C1CCSCOC1 + ClCl -> ClC1CCOCSC1 + Cl | -1.369 | -1.336 |
| C1CCSCOC1 + ClCl -> ClC1CCCOCS1 + Cl | -1.262 | -1.226 |
| C1CCSCOC1 + OO -> O=S1CCCCOC1 + O | -2.218 | -2.151 |
| CSC(C)CS(C)(=O)=O + ClCl -> CSC(C)(Cl)CS(C)(=O)=O + Cl | -1.218 | -1.157 |
| CSC(C)CS(C)(=O)=O + ClCl -> CSC(C)CS(=O)(=O)CCl + Cl | -0.988 | -0.967 |
| CSC(C)CS(C)(=O)=O + OO -> CC(CS(C)(=O)=O)S(C)=O + O | -2.289 | -2.223 |
| CSC(C)CS(C)(=O)=O + C -> CS(C)(=O)=O + CSC(C)C | 0.098 | 0.013 |
| NCC1CCC(Cl)C1 -> NCC1CC=CC1 + Cl | 0.634 | 0.157 |
| NCC1CCC(Cl)C1 + O -> NCC1CCC(O)C1 + Cl | 0.134 | 0.191 |
| NCC1CCC(Cl)C1 + ClCl -> NCC1CC(Cl)CC1Cl + Cl | -1.345 | -1.324 |
| NCC1CCC(Cl)C1 + ClCl -> NCC1CCC(Cl)C1Cl + Cl | -1.335 | -1.318 |
| CN=C(C)CN + [H][H] -> CNC(C)CN | -0.830 | -0.393 |
| CN=C(C)CN + ClCl -> CN=C(CN)CCl + Cl | -1.090 | -1.063 |
| CN=C(C)CN + C -> CC=NC + CCN | 0.240 | 0.198 |
| CN=C(C)CN + ClCl -> CC(CN)=NCCl + Cl | -1.259 | -1.224 |
| C1Cc2[nH]nnc2S1 + ClCl -> ClC1CSc2nn[nH]c21 + Cl | -1.228 | -1.208 |
| C1Cc2[nH]nnc2S1 + ClCl -> ClC1Cc2[nH]nnc2S1 + Cl | -1.214 | -1.191 |
| C1Cc2[nH]nnc2S1 + OO -> O=S1CCc2[nH]nnc21 + O | -2.142 | -2.088 |
| CC(=O)NCC=CF + O -> CC(=O)NCC(O)CF | -0.613 | -0.073 |
| CC(=O)NCC=CF + Br -> CC(=O)NCC(Br)CF | -0.775 | -0.291 |
| CC(=O)NCC=CF + C -> CC=CF + CNC(C)=O | 0.147 | 0.025 |
| CC(=O)NCC=CF + ClCl -> O=C(CCl)NCC=CF + Cl | -1.166 | -1.114 |
| FC(F)c1nccs1 + ClCl -> FC(F)c1nc(Cl)cs1 + Cl | -1.164 | -1.141 |
| FC(F)c1nccs1 + O[N+](=O)[O-] -> O=[N+]([O-])c1csc(C(F)F)n1 + O | -1.072 | -1.015 |
| FC(F)c1nccs1 + ClCl -> FC(F)(Cl)c1nccs1 + Cl | -1.167 | -1.125 |
| FC(F)c1nccs1 + C -> Cc1nccs1 + FCF | 0.110 | 0.014 |
| Nc1c[nH]c(Br)n1 + Cl -> Nc1c[nH]c(Cl)n1 + Br | 0.033 | 0.034 |
| Nc1c[nH]c(Br)n1 + ClCl -> Nc1nc(Br)[nH]c1Cl + Cl | -1.134 | -1.119 |
| Nc1c[nH]c(Br)n1 + O[N+](=O)[O-] -> Nc1nc(Br)[nH]c1[N+](=O)[O-] + O | -1.490 | -1.412 |